## Proton affinities of CC1C=CC=CC1=O (calculated, gas phase, 298.15 K, from a machine-learned potential, ±0.5 kcal/mol)

ion formed	atom	proton affinity (kcal/mol)
CC1C=CC=CC1=[OH+]	O	210.3